**Calculated electron affinities of radicals (gas phase, 298.15 K, from a machine-learned potential, ±2 kJ/mol)**

| radical | anion | electron affinity (kJ/mol) |
| --- | --- | --- |
| CC(C)c1nc([S])cs1 | CC(C)c1nc([S-])cs1 | 226.1 |